## Conformers (computed, gas phase, atoms numbered as in the SMILES, hydrogens last, from a machine-learned potential, ±0.1 kcal/mol)

### O=S(=O)(c1ccccc1)[C@]12CC[C@H]1COCNC2

conformer: shape, relative energy (kcal/mol)
- 1: O1-S2-C4-C5 -28°; O1-S2-C10-C11 44°; hydrogen bond N17-H···O3 2.15 Å, 0.00
- 2: O1-S2-C4-C5 21°; O1-S2-C10-C11 172°, 1.46
- 3: O1-S2-C4-C5 -24°; O1-S2-C10-C11 169°; hydrogen bond N17-H···O1 2.25 Å, 1.60
- 4: O1-S2-C4-C5 -153°; O1-S2-C10-C11 -61°; hydrogen bond N17-H···O3 2.20 Å, 1.63
- 5: O1-S2-C4-C5 -18°; O1-S2-C10-C11 -71°, 2.15

### O=S(=O)(c1ccccc1)[C@]12CC[C@@H]1COCNC2

- 1: O1-S2-C4-C5 25°; O1-S2-C10-C11 74°, 0.00
- 2: O1-S2-C4-C5 161°; O1-S2-C10-C11 58°; hydrogen bond N17-H···O3 2.20 Å, 0.26
- 3: O1-S2-C4-C5 -22°; O1-S2-C10-C11 48°, 1.86
- 4: O1-S2-C4-C5 -25°; O1-S2-C10-C11 -172°; hydrogen bond N17-H···O1 2.17 Å, 2.08
- 5: O1-S2-C4-C5 -21°; O1-S2-C10-C11 50°, 3.93

### C#C[C@H]1CO[C@H](C=C)C1

- 1: O5-C6-C7-C8 -4°, 0.00
- 2: O5-C6-C7-C8 128°, 0.24
- 3: O5-C6-C7-C8 126°, 0.64
- 4: O5-C6-C7-C8 -4°, 0.81
- 5: O5-C6-C7-C8 -143°, 1.52

### C#C[C@H]1CO[C@@H](C=C)C1

- 1: O5-C6-C7-C8 -125°, 0.00
- 2: O5-C6-C7-C8 2°, 0.15
- 3: O5-C6-C7-C8 -120°, 0.89
- 4: O5-C6-C7-C8 139°, 1.09
- 5: O5-C6-C7-C8 6°, 1.37

### C#Cc1ncccc1Cc1ccccc1

- 1: C7-C8-C9-C10 -2°; C8-C9-C10-C11 -87°, 0.00
- 2: C7-C8-C9-C10 76°; C8-C9-C10-C11 -115°, 0.25
- 3: C7-C8-C9-C10 -74°; C8-C9-C10-C11 -70°, 0.26
- 4: C7-C8-C9-C10 -104°; C8-C9-C10-C11 -133°, 0.50
- 5: C7-C8-C9-C10 -98°; C8-C9-C10-C11 -119°, 0.57

### O=C(Cl)[C@H]1COCC[C@H]1CC[C@H]1OC[C@H]2CCCCC[C@@H]2O1

- 1: O1-C2-C4-C5 -110°; C8-C9-C10-C11 179°; C9-C10-C11-C12 61°; C10-C11-C12-O13 158°, 0.00
- 2: O1-C2-C4-C5 -105°; C8-C9-C10-C11 -180°; C9-C10-C11-C12 173°; C10-C11-C12-O13 175°, 0.69
- 3: O1-C2-C4-C5 -105°; C8-C9-C10-C11 -60°; C9-C10-C11-C12 -56°; C10-C11-C12-O13 -172°, 1.18
- 4: O1-C2-C4-C5 -105°; C8-C9-C10-C11 -59°; C9-C10-C11-C12 -68°; C10-C11-C12-O13 67°, 2.61